Bonds broken and formed, calculated (gas phase, 298.15 K, bond dissociation enthalpies in kJ/mol, machine-learned potential, ±2 kJ/mol)

O=[N+]([O-])C1CC(Br)CO1 + Cl -> O=[N+]([O-])C1CC(Br)C(Cl)O1 + [H][H]
Broken: C-H in O=[N+]([O-])C1CC(Br)CO1 391.9, Cl-H in Cl 431.1
Formed: C-Cl in O=[N+]([O-])C1CC(Br)C(Cl)O1 318.3, H-H in [H][H] 435.4
ΔH = 823.0 - 753.7 = 69.3 kJ/mol